Calculated positions (Å), molecules relaxed and distorted. Atoms in the order of the SMILES, hydrogens last

C=C[C@H](CCl)S/C=C/Br

Relaxed:
Positions:
C1 -1.629 0.215 1.500
C2 -0.611 -0.579 1.174
C3 -0.193 -0.847 -0.232
C4 -0.032 -2.328 -0.532
Cl5 -1.592 -3.175 -0.387
S6 1.461 -0.123 -0.561
C7 1.096 1.573 -0.325
C8 1.564 2.486 -1.171
Br9 1.346 4.328 -0.857
H10 -1.893 0.394 2.531
H11 -2.229 0.695 0.738
H12 -0.014 -1.055 1.944
H13 -0.900 -0.407 -0.935
H14 0.324 -2.483 -1.547
H15 0.655 -2.795 0.169
H16 0.537 1.844 0.562
H17 2.113 2.254 -2.071

5.9 kcal/mol higher:
Positions:
C1 -1.626 0.192 1.491
C2 -0.590 -0.563 1.149
C3 -0.177 -0.887 -0.219
C4 0.020 -2.332 -0.526
Cl5 -1.587 -3.163 -0.421
S6 1.462 -0.144 -0.564
C7 1.071 1.560 -0.322
C8 1.574 2.481 -1.162
Br9 1.356 4.317 -0.867
H10 -1.854 0.410 2.585
H11 -2.255 0.698 0.712
H12 0.007 -1.059 1.957
H13 -0.862 -0.401 -0.938
H14 0.346 -2.468 -1.532
H15 0.661 -2.771 0.162
H16 0.547 1.848 0.594
H17 2.093 2.211 -2.100

C=CO[C@H](/C=C/OC)C(=C)C

Relaxed:
Positions:
C1 1.304 -3.051 0.310
C2 -0.009 -2.831 0.386
O3 -0.673 -1.655 0.273
C4 0.119 -0.473 0.166
C5 -0.762 0.674 0.547
C6 -0.451 1.464 1.578
O7 -1.125 2.544 2.026
C8 -2.316 2.856 1.326
C9 0.689 -0.274 -1.223
C10 0.195 -0.906 -2.286
C11 1.824 0.701 -1.299
H12 1.660 -4.059 0.449
H13 2.027 -2.281 0.095
H14 -0.710 -3.634 0.568
H15 0.946 -0.543 0.882
H16 -1.640 0.828 -0.063
H17 0.434 1.291 2.176
H18 -2.727 3.738 1.806
H19 -2.104 3.069 0.278
H20 -3.027 2.032 1.390
H21 0.603 -0.728 -3.272
H22 -0.612 -1.617 -2.191
H23 2.672 0.347 -0.708
H24 2.154 0.837 -2.325
H25 1.533 1.670 -0.891

108.0 kcal/mol higher:
Positions:
C1 1.284 -3.058 0.354
C2 -0.054 -2.866 0.321
O3 -0.833 -1.576 0.237
C4 0.063 -0.470 0.307
C5 -0.735 0.660 0.419
C6 -0.446 1.466 1.662
O7 -1.186 2.552 2.062
C8 -2.439 2.861 1.342
C9 0.656 -0.329 -1.269
C10 0.289 -0.832 -2.292
C11 1.917 0.707 -1.302
H12 1.757 -4.096 0.476
H13 2.023 -2.321 0.087
H14 -0.738 -3.522 0.567
H15 0.944 -0.574 0.889
H16 -1.618 0.891 -0.103
H17 0.423 1.215 2.201
H18 -2.755 3.625 1.823
H19 -2.144 3.052 0.324
H20 -3.064 2.011 1.322
H21 0.718 -0.654 -3.291
H22 -0.710 -1.648 -2.083
H23 2.647 0.286 -0.743
H24 2.154 0.702 -2.293
H25 1.507 1.709 -0.873

C=C[C@H](C)OC/C=C/[SiH3]

19.0 kcal/mol higher:
Positions:
C1 1.430 2.949 -1.107
C2 1.486 1.877 -0.244
C3 0.380 1.542 0.685
C4 0.851 1.664 2.135
O5 -0.059 0.215 0.539
C6 -0.677 0.084 -0.674
C7 -1.147 -1.382 -0.878
C8 -0.791 -2.395 -0.126
Si9 -1.359 -4.113 -0.391
H10 0.591 3.501 -1.270
H11 2.278 3.176 -1.801
H12 2.351 1.292 -0.258
H13 -0.450 2.285 0.532
H14 1.172 2.757 2.290
H15 0.000 1.462 2.748
H16 1.668 0.987 2.317
H17 -1.673 0.740 -0.701
H18 -0.152 0.396 -1.610
H19 -1.751 -1.496 -1.802
H20 -0.268 -2.092 0.821
H21 -2.063 -4.586 0.765
H22 -0.155 -4.936 -0.643
H23 -2.123 -4.081 -1.577

Relaxed:
Positions:
C1 1.471 2.958 -1.125
C2 1.520 1.946 -0.262
C3 0.411 1.598 0.687
C4 0.862 1.688 2.130
O5 -0.025 0.258 0.488
C6 -0.733 0.085 -0.716
C7 -1.120 -1.346 -0.894
C8 -0.805 -2.342 -0.058
Si9 -1.312 -4.091 -0.377
H10 0.595 3.591 -1.194
H11 2.302 3.189 -1.777
H12 2.399 1.313 -0.203
H13 -0.431 2.280 0.514
H14 1.190 2.700 2.361
H15 0.044 1.416 2.793
H16 1.691 1.004 2.302
H17 -1.636 0.712 -0.715
H18 -0.129 0.404 -1.573
H19 -1.695 -1.545 -1.794
H20 -0.228 -2.082 0.823
H21 -2.106 -4.632 0.745
H22 -0.135 -4.966 -0.552
H23 -2.127 -4.132 -1.609

C[Si](C)(C)C[C@](O)(C#N)B(O)O

Relaxed:
Positions:
C1 0.354 0.333 -2.476
Si2 0.684 -0.563 -0.870
C3 2.342 -1.415 -0.971
C4 -0.661 -1.818 -0.557
C5 0.810 0.661 0.566
C6 -0.503 1.276 1.065
O7 -1.305 1.799 -0.004
C8 -0.202 2.371 2.010
N9 0.044 3.240 2.734
B10 -1.448 0.225 1.827
O11 -2.773 0.190 1.561
O12 -0.881 -0.599 2.738
H13 1.068 1.143 -2.634
H14 -0.651 0.756 -2.494
H15 0.444 -0.354 -3.320
H16 2.565 -1.957 -0.051
H17 3.146 -0.698 -1.139
H18 2.361 -2.132 -1.794
H19 -1.650 -1.360 -0.518
H20 -0.499 -2.354 0.380
H21 -0.675 -2.555 -1.362
H22 1.286 0.154 1.409
H23 1.494 1.464 0.270
H24 -0.827 2.513 -0.432
H25 -2.998 0.839 0.887
H26 -1.527 -1.159 3.175

34.1 kcal/mol higher:
Positions:
C1 0.423 0.402 -2.458
Si2 0.668 -0.544 -0.862
C3 2.371 -1.431 -1.009
C4 -0.599 -1.755 -0.578
C5 0.810 0.702 0.488
C6 -0.495 1.231 1.077
O7 -1.346 1.820 -0.031
C8 -0.151 2.333 2.047
N9 0.025 3.298 2.718
B10 -1.420 0.234 1.850
O11 -2.789 0.189 1.632
O12 -0.864 -0.542 2.767
H13 1.069 1.194 -2.576
H14 -0.660 0.707 -2.444
H15 0.429 -0.337 -3.320
H16 2.597 -1.937 0.001
H17 3.073 -0.667 -1.266
H18 2.350 -2.115 -1.817
H19 -1.593 -1.438 -0.554
H20 -0.554 -2.404 0.400
H21 -0.658 -2.569 -1.307
H22 1.255 0.181 1.354
H23 1.416 1.482 0.231
H24 -0.840 2.450 -0.407
H25 -3.052 0.859 0.845
H26 -1.452 -1.186 3.161

CC(C)(C)C[C@H](O)S(C)(=O)=O

Relaxed:
Positions:
C1 1.153 -1.985 -0.448
C2 -0.237 -1.453 -0.108
C3 -0.818 -2.278 1.042
C4 -1.154 -1.589 -1.322
C5 -0.185 0.007 0.374
C6 0.365 1.017 -0.613
O7 1.768 0.989 -0.625
S8 -0.162 2.702 -0.237
C9 0.314 2.961 1.442
O10 -1.591 2.769 -0.335
O11 0.662 3.546 -1.061
H12 1.830 -1.878 0.400
H13 1.592 -1.454 -1.290
H14 1.090 -3.044 -0.703
H15 -1.818 -1.933 1.306
H16 -0.885 -3.329 0.762
H17 -0.187 -2.204 1.929
H18 -2.147 -1.189 -1.112
H19 -0.755 -1.070 -2.195
H20 -1.261 -2.640 -1.591
H21 -1.202 0.312 0.634
H22 0.425 0.062 1.279
H23 -0.063 0.877 -1.612
H24 2.062 1.714 -1.189
H25 -0.307 2.353 2.093
H26 1.367 2.718 1.545
H27 0.145 4.019 1.632

102.3 kcal/mol higher:
Positions:
C1 1.163 -2.034 -0.538
C2 -0.112 -1.427 -0.283
C3 -0.812 -2.286 0.962
C4 -1.305 -1.492 -1.378
C5 -0.220 0.000 0.367
C6 0.371 1.099 -0.502
O7 1.938 0.922 -0.719
S8 -0.175 2.738 -0.289
C9 0.374 2.927 1.372
O10 -1.587 2.689 -0.420
O11 0.682 3.531 -1.186
H12 1.788 -1.892 0.311
H13 1.675 -1.369 -1.199
H14 1.101 -2.985 -0.628
H15 -1.694 -2.038 1.378
H16 -0.903 -3.248 0.776
H17 -0.214 -2.175 1.917
H18 -2.194 -1.166 -1.142
H19 -0.765 -0.989 -2.151
H20 -1.323 -2.603 -1.629
H21 -1.240 0.306 0.624
H22 0.467 -0.086 1.426
H23 -0.242 0.917 -1.551
H24 2.080 1.787 -1.065
H25 -0.301 2.441 1.939
H26 1.389 2.781 1.512
H27 0.278 3.985 1.498

N#CCCCP(=O)(O)O

41.2 kcal/mol higher:
Positions:
N1 4.096 0.623 0.212
C2 2.970 0.560 0.464
C3 1.537 0.495 0.741
C4 0.721 0.825 -0.512
C5 -0.623 0.638 -0.007
P6 -1.396 -0.897 0.011
O7 -0.817 -1.667 1.112
O8 -2.967 -0.687 0.140
O9 -1.187 -1.546 -1.424
H10 1.307 1.202 1.538
H11 1.288 -0.500 1.112
H12 0.979 1.828 -0.850
H13 0.993 0.142 -1.316
H14 -1.334 1.167 -1.112
H15 -1.066 1.349 0.615
H16 -3.311 -1.161 0.902
H17 -1.024 -2.492 -1.366

Relaxed:
Positions:
N1 4.096 0.623 0.212
C2 2.970 0.560 0.464
C3 1.537 0.495 0.741
C4 0.721 0.825 -0.512
C5 -0.787 0.760 -0.262
P6 -1.396 -0.897 0.011
O7 -0.817 -1.667 1.112
O8 -2.967 -0.687 0.140
O9 -1.187 -1.546 -1.424
H10 1.307 1.202 1.538
H11 1.288 -0.500 1.112
H12 0.979 1.828 -0.850
H13 0.993 0.142 -1.316
H14 -1.334 1.167 -1.112
H15 -1.066 1.349 0.615
H16 -3.311 -1.161 0.902
H17 -1.024 -2.492 -1.366